# Reaction enthalpies from bond strengths, computed (isolated molecules, 298.15 K, bond dissociation enthalpies in kJ/mol, ±2 kJ/mol)

CC(C)CC=C[N+](=O)[O-] + ClCl → CC(C)C(Cl)C=C[N+](=O)[O-] + Cl; broken C-H in CC(C)CC=C[N+](=O)[O-] 353, Cl-Cl in ClCl 242; formed C-Cl in CC(C)C(Cl)C=C[N+](=O)[O-] 283, H-Cl in Cl 431; ΔH 595 - 714 = -119 kJ/mol